**Computed bond strengths (isolated molecules, 298.15 K, machine-learned potential, ±1.9 kJ/mol)**

**CCOC1CCCS1**

{"bond": "C-H", "radicals_formed": "[CH2]COC1CCCS1 + [H] (hydrogen atom)", "bond_dissociation_enthalpy_kj_per_mol": 429.1}
{"bond": "C-H", "radicals_formed": "CCOC1[CH]CCS1 + [H] (hydrogen atom)", "bond_dissociation_enthalpy_kj_per_mol": 424.6}
{"bond": "C-H", "radicals_formed": "CCOC1C[CH]CS1 + [H] (hydrogen atom)", "bond_dissociation_enthalpy_kj_per_mol": 412.8}
{"bond": "C-H", "radicals_formed": "C[CH]OC1CCCS1 + [H] (hydrogen atom)", "bond_dissociation_enthalpy_kj_per_mol": 400.3}
{"bond": "C-H", "radicals_formed": "CCO[C]1CCCS1 + [H] (hydrogen atom)", "bond_dissociation_enthalpy_kj_per_mol": 391.9}
{"bond": "C-H", "radicals_formed": "CCOC1CC[CH]S1 + [H] (hydrogen atom)", "bond_dissociation_enthalpy_kj_per_mol": 385.6}
{"bond": "C-C", "radicals_formed": "[CH3] (methyl radical) + [CH2]OC1CCCS1", "bond_dissociation_enthalpy_kj_per_mol": 368.9}
{"bond": "C-O", "radicals_formed": "[CH2]C (ethyl radical) + [O]C1CCCS1", "bond_dissociation_enthalpy_kj_per_mol": 345.4}
{"bond": "C-O", "radicals_formed": "CC[O] + [CH]1CCCS1", "bond_dissociation_enthalpy_kj_per_mol": 339.8}

**CS(=O)N1CC1**

{"bond": "C-H", "radicals_formed": "CS(=O)N1[CH]C1 + [H] (hydrogen atom)", "bond_dissociation_enthalpy_kj_per_mol": 443.1}
{"bond": "C-H", "radicals_formed": "[CH2]S(=O)N1CC1 + [H] (hydrogen atom)", "bond_dissociation_enthalpy_kj_per_mol": 431.5}
{"bond": "C-S", "radicals_formed": "[CH3] (methyl radical) + O=[S]N1CC1", "bond_dissociation_enthalpy_kj_per_mol": 234.6}
{"bond": "N-S", "radicals_formed": "C[S]=O + C1C[N]1", "bond_dissociation_enthalpy_kj_per_mol": 219.8}

**O=C(O)C1OC1CO**

{"bond": "O-H", "radicals_formed": "[O]C(=O)C1OC1CO + [H] (hydrogen atom)", "bond_dissociation_enthalpy_kj_per_mol": 462.2}
{"bond": "C-O", "radicals_formed": "O=[C]C1OC1CO + [OH] (hydroxyl radical)", "bond_dissociation_enthalpy_kj_per_mol": 456.5}
{"bond": "O-H", "radicals_formed": "[O]CC1OC1C(=O)O + [H] (hydrogen atom)", "bond_dissociation_enthalpy_kj_per_mol": 450.0}
{"bond": "C-H", "radicals_formed": "O=C(O)C1O[C]1CO + [H] (hydrogen atom)", "bond_dissociation_enthalpy_kj_per_mol": 438.9}
{"bond": "C-H", "radicals_formed": "O=C(O)[C]1OC1CO + [H] (hydrogen atom)", "bond_dissociation_enthalpy_kj_per_mol": 424.8}
{"bond": "C-C", "radicals_formed": "O=[C]O + OCC1[CH]O1", "bond_dissociation_enthalpy_kj_per_mol": 401.2}
{"bond": "C-C", "radicals_formed": "O=C(O)C1[CH]O1 + [CH2]O", "bond_dissociation_enthalpy_kj_per_mol": 395.7}
{"bond": "C-O", "radicals_formed": "[CH2]C1OC1C(=O)O + [OH] (hydroxyl radical)", "bond_dissociation_enthalpy_kj_per_mol": 387.5}
{"bond": "C-H", "radicals_formed": "O=C(O)C1OC1[CH]O + [H] (hydrogen atom)", "bond_dissociation_enthalpy_kj_per_mol": 385.4}

**Nc1cnccc1C=O**

{"bond": "C-H", "radicals_formed": "Nc1cnc[c]c1C=O + [H] (hydrogen atom)", "bond_dissociation_enthalpy_kj_per_mol": 474.0}
{"bond": "C-N", "radicals_formed": "[NH2] (amino radical) + O=Cc1[c]cncc1", "bond_dissociation_enthalpy_kj_per_mol": 466.0}
{"bond": "C-H", "radicals_formed": "Nc1cn[c]cc1C=O + [H] (hydrogen atom)", "bond_dissociation_enthalpy_kj_per_mol": 458.2}
{"bond": "C-H", "radicals_formed": "Nc1[c]nccc1C=O + [H] (hydrogen atom)", "bond_dissociation_enthalpy_kj_per_mol": 443.7}
{"bond": "C-C", "radicals_formed": "Nc1[c]ccnc1 + [CH]=O (formyl radical)", "bond_dissociation_enthalpy_kj_per_mol": 426.4}
{"bond": "N-H", "radicals_formed": "[NH]c1cnccc1C=O + [H] (hydrogen atom)", "bond_dissociation_enthalpy_kj_per_mol": 400.6}
{"bond": "C-H", "radicals_formed": "Nc1cnccc1[C]=O + [H] (hydrogen atom)", "bond_dissociation_enthalpy_kj_per_mol": 385.3}

**C#CC1CCN(CN)C1**

{"bond": "C-H", "radicals_formed": "[C]#CC1CCN(CN)C1 + [H] (hydrogen atom)", "bond_dissociation_enthalpy_kj_per_mol": 557.4}
{"bond": "C-C", "radicals_formed": "[C]#C + NCN1C[CH]CC1", "bond_dissociation_enthalpy_kj_per_mol": 512.1}
{"bond": "N-H", "radicals_formed": "C#CC1CCN(C[NH])C1 + [H] (hydrogen atom)", "bond_dissociation_enthalpy_kj_per_mol": 421.9}
{"bond": "C-H", "radicals_formed": "C#CC1[CH]CN(CN)C1 + [H] (hydrogen atom)", "bond_dissociation_enthalpy_kj_per_mol": 412.2}
{"bond": "C-H", "radicals_formed": "C#CC1CCN([CH]N)C1 + [H] (hydrogen atom)", "bond_dissociation_enthalpy_kj_per_mol": 385.7}
{"bond": "C-H", "radicals_formed": "C#CC1[CH]N(CN)CC1 + [H] (hydrogen atom)", "bond_dissociation_enthalpy_kj_per_mol": 381.0}
{"bond": "C-H", "radicals_formed": "C#CC1C[CH]N(CN)C1 + [H] (hydrogen atom)", "bond_dissociation_enthalpy_kj_per_mol": 377.8}
{"bond": "C-H", "radicals_formed": "C#C[C]1CCN(CN)C1 + [H] (hydrogen atom)", "bond_dissociation_enthalpy_kj_per_mol": 358.4}
{"bond": "C-N", "radicals_formed": "C#CC1CCN([CH2])C1 + [NH2] (amino radical)", "bond_dissociation_enthalpy_kj_per_mol": 336.6}
{"bond": "C-N", "radicals_formed": "C#CC1CC[N]C1 + [CH2]N", "bond_dissociation_enthalpy_kj_per_mol": 308.1}

**CP(C)c1ccnnc1**

{"bond": "C-H", "radicals_formed": "CP(C)c1[c]cnnc1 + [H] (hydrogen atom)", "bond_dissociation_enthalpy_kj_per_mol": 460.2}
{"bond": "C-H", "radicals_formed": "CP(C)c1c[c]nnc1 + [H] (hydrogen atom)", "bond_dissociation_enthalpy_kj_per_mol": 454.6}
{"bond": "C-H", "radicals_formed": "CP(C)c1[c]nncc1 + [H] (hydrogen atom)", "bond_dissociation_enthalpy_kj_per_mol": 449.0}
{"bond": "C-H", "radicals_formed": "[CH2]P(C)c1ccnnc1 + [H] (hydrogen atom)", "bond_dissociation_enthalpy_kj_per_mol": 408.3}
{"bond": "C-P", "radicals_formed": "C[P]C + [c]1ccnnc1", "bond_dissociation_enthalpy_kj_per_mol": 351.4}
{"bond": "C-P", "radicals_formed": "[CH3] (methyl radical) + C[P]c1ccnnc1", "bond_dissociation_enthalpy_kj_per_mol": 295.5}

**CC(N)C1CCC1**

{"bond": "C-H", "radicals_formed": "[CH2]C(N)C1CCC1 + [H] (hydrogen atom)", "bond_dissociation_enthalpy_kj_per_mol": 427.0}
{"bond": "N-H", "radicals_formed": "CC([NH])C1CCC1 + [H] (hydrogen atom)", "bond_dissociation_enthalpy_kj_per_mol": 420.5}
{"bond": "C-H", "radicals_formed": "CC(N)C1[CH]CC1 + [H] (hydrogen atom)", "bond_dissociation_enthalpy_kj_per_mol": 419.7}
{"bond": "C-H", "radicals_formed": "CC(N)C1C[CH]C1 + [H] (hydrogen atom)", "bond_dissociation_enthalpy_kj_per_mol": 418.5}
{"bond": "C-H", "radicals_formed": "CC(N)[C]1CCC1 + [H] (hydrogen atom)", "bond_dissociation_enthalpy_kj_per_mol": 417.0}
{"bond": "C-H", "radicals_formed": "C[C](N)C1CCC1 + [H] (hydrogen atom)", "bond_dissociation_enthalpy_kj_per_mol": 382.0}
{"bond": "C-N", "radicals_formed": "C[CH]C1CCC1 + [NH2] (amino radical)", "bond_dissociation_enthalpy_kj_per_mol": 359.8}
{"bond": "C-C", "radicals_formed": "C[CH]N + [CH]1CCC1", "bond_dissociation_enthalpy_kj_per_mol": 351.7}
{"bond": "C-C", "radicals_formed": "[CH3] (methyl radical) + N[CH]C1CCC1", "bond_dissociation_enthalpy_kj_per_mol": 348.4}

**NC(=O)NC(N)=S**

{"bond": "N-H", "radicals_formed": "[NH]C(=O)NC(N)=S + [H] (hydrogen atom)", "bond_dissociation_enthalpy_kj_per_mol": 458.8}
{"bond": "C-N", "radicals_formed": "[NH2] (amino radical) + NC(=S)N[C]=O", "bond_dissociation_enthalpy_kj_per_mol": 420.4}
{"bond": "C-N", "radicals_formed": "[NH]C(N)=O + N[C]=S", "bond_dissociation_enthalpy_kj_per_mol": 410.6}
{"bond": "N-H", "radicals_formed": "[NH]C(=S)NC(N)=O + [H] (hydrogen atom)", "bond_dissociation_enthalpy_kj_per_mol": 410.3}
{"bond": "C-N", "radicals_formed": "NC(=O)N[C]=S + [NH2] (amino radical)", "bond_dissociation_enthalpy_kj_per_mol": 402.8}
{"bond": "N-H", "radicals_formed": "NC(=O)[N]C(N)=S + [H] (hydrogen atom)", "bond_dissociation_enthalpy_kj_per_mol": 386.3}
{"bond": "C-N", "radicals_formed": "N[C]=O + [NH]C(N)=S", "bond_dissociation_enthalpy_kj_per_mol": 374.1}